## Computed conformers of C=C/C=C(/OC)C(=O)CCl (gas phase, atoms numbered as in the SMILES, hydrogens last, machine-learned potential, ±0.4 kJ/mol)

conformer: shape, relative energy (kJ/mol)
1: C1-C2-C3-C4 -180°; C3-C4-O5-C6 5°; C3-C4-C7-O8 24°; C4-C7-C9-Cl10 65°, 0.0
2: C1-C2-C3-C4 -180°; C3-C4-O5-C6 0°; C3-C4-C7-O8 -6°; C4-C7-C9-Cl10 -179°, 0.6